## Vibrations (calculated, gas phase, harmonic)

### COC(=O)OCF, C3H5FO3

Vibrational wavenumbers, cm⁻¹: 82, 90, 142, 184, 256, 372, 444, 617, 700, 809, 932, 1041, 1089, 1170, 1192, 1199, 1234, 1321, 1329, 1464, 1488, 1500, 1510, 1523, 1826, 3072, 3110, 3157, 3187, 3189
Zero-point energy: 56.1 kcal/mol
Entropy at 298.15 K (vibrations below 60 cm^-1 counted as 60): 355.7 J/(mol K)
Rotational constants (GHz): 7.547, 1.493, 1.388

### COC(=O)OCN, C3H7NO3

Vibrational wavenumbers, cm⁻¹: 63, 113, 141, 173, 188, 334, 388, 392, 525, 728, 813, 815, 936, 942, 979, 1140, 1191, 1200, 1232, 1265, 1329, 1391, 1432, 1489, 1499, 1511, 1521, 1682, 1795, 3068, 3098, 3151, 3158, 3183, 3540, 3630
Zero-point energy: 71.5 kcal/mol
Entropy at 298.15 K (vibrations below 60 cm^-1 counted as 60): 366.3 J/(mol K)
Rotational constants (GHz): 9.021, 1.356, 1.204

### COC(=O)OCS, C3H6O3S

Vibrational wavenumbers, cm⁻¹: 76, 101, 144, 177, 241, 313, 356, 385, 553, 688, 741, 806, 814, 939, 999, 1079, 1153, 1191, 1232, 1307, 1318, 1383, 1468, 1490, 1500, 1511, 1797, 2716, 3070, 3111, 3154, 3184, 3187
Zero-point energy: 60.3 kcal/mol
Entropy at 298.15 K (vibrations below 60 cm^-1 counted as 60): 370.1 J/(mol K)
Rotational constants (GHz): 5.873, 1.124, 1.054